**Calculated reaction energies (gas phase, 298.15 K, ±3 kJ/mol)**

reaction	ΔH (kJ/mol)	Gibbs energy of reaction (kJ/mol)
FC(F)(F)C1CCCC(Cl)O1 + chlorine (ClCl) = FC(F)(F)C1OC(Cl)CCC1Cl + hydrogen chloride (Cl)	-111	-108
FC(F)(F)C1CCCC(Cl)O1 + chlorine (ClCl) = FC(F)(F)C1CCC(Cl)C(Cl)O1 + hydrogen chloride (Cl)	-120	-117
NC(=O)c1cc2ccc(F)cc2o1 + methane (C) = Cc1cc2ccc(F)cc2o1 + formamide (NC=O)	28	19
NC(=O)c1cc2ccc(F)cc2o1 + water (O) = ammonia (N) + O=C(O)c1cc2ccc(F)cc2o1	16	18
CC1CCN(CO)C(=O)C1 = CC1CCN(C=O)C(=O)C1 + hydrogen ([H][H])	41	4
CC1CCN(CO)C(=O)C1 + chlorine (ClCl) = CC1CCN(C(O)Cl)C(=O)C1 + hydrogen chloride (Cl)	-135	-130